# Isomers, computed (gas phase, 298.15 K)

## C10H15BrN2O3S (±0.3 kcal/mol)

isomer	relative enthalpy (kcal/mol)
CN(C)CO[C@H](S)[C@@H](O)Oc1ccc(Br)cn1	2.4
CN(C)CO[C@H](S)[C@H](O)Oc1ccc(Br)cn1	0.0

## C11H16BrClFNO (±0.3 kcal/mol)

isomer	relative enthalpy (kcal/mol)
CC(=O)[C@H]1CC[C@H]2N[C@@H](Cl)[C@@H](Br)[C@H]2[C@@H](F)C1	10.2
CC(=O)[C@H]1CC[C@H]2N[C@H](Cl)[C@H](Br)[C@@H]2[C@@H](F)C1	7.0
CC(=O)[C@H]1CC[C@H]2N[C@H](Cl)[C@H](Br)[C@@H]2[C@H](F)C1	7.0
CC(=O)[C@H]1CC[C@H]2N[C@H](Cl)[C@@H](Br)[C@@H]2[C@@H](F)C1	0.0

## C9H12Br2F4S (±0.3 kcal/mol)

isomer	relative enthalpy (kcal/mol)
CS[C@]1(F)[C@H](Br)[C@H](C)CC[C@]1(Br)C(F)(F)F	3.2
CS[C@]1(F)[C@H](Br)[C@H](C)CC[C@@]1(Br)C(F)(F)F	2.2
CS[C@]1(F)[C@H](Br)[C@@H](C)CC[C@@]1(Br)C(F)(F)F	1.7
CS[C@]1(F)[C@H](Br)[C@@H](C)CC[C@]1(Br)C(F)(F)F	0.0

## C4H5FN4O (±0.5 kcal/mol)

isomer	relative enthalpy (kcal/mol)
NCn1nc(F)c(C=O)n1	9.8
CCn1nnc(C(=O)F)n1	0.0

## C6H8N2OS3 (±0.5 kcal/mol)

isomer	relative enthalpy (kcal/mol)
C[S@](=O)NC(=S)Nc1cccs1	25.5
CSCC(=O)Nc1cc(S)ns1	0.0

## C12H10N2O (±0.7 kcal/mol)

isomer	relative enthalpy (kcal/mol)
C#Cc1nc2ccc(OC)cc2cc1N	46.0
O=C(Cc1cccnn1)c1ccccc1	30.5
O=C(Nc1ccccc1)c1ccncc1	0.0

## C7H9NO3S2 (±0.6 kcal/mol)

isomer	relative enthalpy (kcal/mol)
C[S@](=O)c1ncccc1S(C)(=O)=O	36.6
C[S@](=O)N[C@@H](C(=O)O)c1cccs1	12.0
O=S(=O)(NCO)c1cccc(S)c1	10.7
CC(=O)Nc1ccc(S(C)(=O)=O)s1	5.7
CC(=O)Nc1cscc1S(C)(=O)=O	0.0

## C7H6FNOS (±0.2 kcal/mol)

isomer	relative enthalpy (kcal/mol)
O/N=C\c1ccc(S)cc1F	2.0
O/N=C/c1ccc(S)cc1F	0.0